Electron affinities of radicals, computed (isolated molecules, 298.15 K, machine-learned potential, ±0.5 kcal/mol)

radical: anion, electron affinity (kcal/mol)
- COc1ccc([O])o1: COc1ccc([O-])o1, 33.4
- COc1ccc(C[O])o1: COc1ccc(C[O-])o1, 48.7
- [CH2]S(=O)(=O)c1ccc(-c2ccccc2)o1: [CH2-]S(=O)(=O)c1ccc(-c2ccccc2)o1, 58.5